Electron affinities of radicals (calculated, isolated molecules, 298.15 K, ±2 kJ/mol):

| radical | anion | electron affinity (kJ/mol) |
| --- | --- | --- |
| [O]N(C(=O)O)c1cccs1 | O=C(O)N([O-])c1cccs1 | 241 |
| [CH2]C(=O)NC(CC(C)C)C(=O)NCCl | [CH2-]C(=O)NC(CC(C)C)C(=O)NCCl | 223 |
| CC(=O)[N]C(CC(C)C)C(=O)NCCl | CC(=O)[N-]C(CC(C)C)C(=O)NCCl | 340 |
| CC(=O)N[C](CC(C)C)C(=O)NCCl | CC(=O)N[C-](CC(C)C)C(=O)NCCl | 205 |
| CC(=O)NC(CC(C)C)C(=O)[N]CCl | CC(=O)NC(CC(C)C)C(=O)[N-]CCl | 350 |